Calculated conformers (isolated molecules, atoms numbered as in the SMILES, hydrogens last, ±0.1 kcal/mol)

**N[C@@H]1CCCC[C@@H]1CCO**

conformer,shape,energy above the lowest (kcal/mol)
1,H11-N1-C2-C3 68°; C6-C7-C8-C9 64°; C7-C8-C9-O10 61°; C8-C9-O10-H27 -66°; N1 on C2 axial; C8 on C7 equatorial,0.00
2,H11-N1-C2-C3 -62°; C6-C7-C8-C9 70°; C7-C8-C9-O10 179°; C8-C9-O10-H27 -55°; N1 on C2 axial; C8 on C7 equatorial,0.29
3,H11-N1-C2-C3 -168°; C6-C7-C8-C9 -60°; C7-C8-C9-O10 -89°; C8-C9-O10-H27 -180°; N1 on C2 axial; C8 on C7 equatorial; hydrogen bond N1-H···O10 2.02 Å,0.48
4,H11-N1-C2-C3 -55°; C6-C7-C8-C9 171°; C7-C8-C9-O10 79°; C8-C9-O10-H27 -64°; hydrogen bond O10-H···N1 1.85 Å,2.00
5,H11-N1-C2-C3 -180°; C6-C7-C8-C9 -69°; C7-C8-C9-O10 -80°; C8-C9-O10-H27 23°; hydrogen bond O10-H···N1 1.86 Å,2.96

**N[C@@H]1CCCC[C@@H]1OC(=O)[C@@H]1NN[C@@H]2SCCCN[C@H]21**

conformer,shape,energy above the lowest (kcal/mol)
1,H21-N1-C2-C3 -174°; C6-C7-O8-C9 154°; C7-O8-C9-O10 -6°; O8-C9-C11-N12 26°; N1 on C2 axial; O8 on C7 equatorial,0.00
2,H21-N1-C2-C3 -176°; C6-C7-O8-C9 82°; C7-O8-C9-O10 6°; O8-C9-C11-N12 -172°; N1 on C2 axial; O8 on C7 equatorial,0.58
3,H21-N1-C2-C3 -59°; C6-C7-O8-C9 150°; C7-O8-C9-O10 -3°; O8-C9-C11-N12 -169°,4.03
4,H21-N1-C2-C3 62°; C6-C7-O8-C9 121°; C7-O8-C9-O10 1°; O8-C9-C11-N12 176°; hydrogen bond N12-H···O10 2.21 Å,6.74

**N[C@@H]1CCCC[C@@H]1OC(=O)[C@H]1NN[C@H]2SCCCN[C@H]12**

conformer,shape,energy above the lowest (kcal/mol)
1,H21-N1-C2-C3 64°; C6-C7-O8-C9 84°; C7-O8-C9-O10 3°; O8-C9-C11-N12 -14°; N1 on C2 axial; O8 on C7 equatorial,0.00
2,H21-N1-C2-C3 179°; C6-C7-O8-C9 150°; C7-O8-C9-O10 -3°; O8-C9-C11-N12 -15°; N1 on C2 axial; O8 on C7 equatorial,0.30
3,H21-N1-C2-C3 32°; C6-C7-O8-C9 148°; C7-O8-C9-O10 -9°; O8-C9-C11-N12 146°; N1 on C2 axial; O8 on C7 equatorial,1.06
4,H21-N1-C2-C3 -74°; C6-C7-O8-C9 80°; C7-O8-C9-O10 1°; O8-C9-C11-N12 -20°; N1 on C2 axial; O8 on C7 equatorial,1.68

**N[C@@H]1CCCC[C@H]1OC(=O)[C@@H]1NN[C@@H]2SCCCN[C@@H]21**

conformer,shape,energy above the lowest (kcal/mol)
1,H21-N1-C2-C3 -177°; C6-C7-O8-C9 -143°; C7-O8-C9-O10 7°; O8-C9-C11-N12 -166°; N1 on C2 equatorial; O8 on C7 equatorial; hydrogen bond N1-H···N19 2.24 Å; hydrogen bond N12-H···O10 2.16 Å,0.00
2,H21-N1-C2-C3 -69°; C6-C7-O8-C9 -108°; C7-O8-C9-O10 5°; O8-C9-C11-N12 -155°; N1 on C2 equatorial; O8 on C7 equatorial; hydrogen bond N1-H···N19 2.30 Å,1.65
3,H21-N1-C2-C3 73°; C6-C7-O8-C9 -146°; C7-O8-C9-O10 7°; O8-C9-C11-N12 -163°; N1 on C2 equatorial; O8 on C7 equatorial; hydrogen bond N12-H···O10 2.14 Å; hydrogen bond N19-H···N1 2.18 Å,2.63
4,H21-N1-C2-C3 178°; C6-C7-O8-C9 -117°; C7-O8-C9-O10 3°; O8-C9-C11-N12 -169°; N1 on C2 equatorial; O8 on C7 equatorial; hydrogen bond N12-H···O10 2.16 Å,3.91
5,H21-N1-C2-C3 -62°; C6-C7-O8-C9 61°; C7-O8-C9-O10 7°; O8-C9-C11-N12 -150°; N1 on C2 equatorial; O8 on C7 equatorial,5.59

**N[C@@H]1CCCC[C@@]2(S)CCCC[C@@H]12**

conformer,shape,energy above the lowest (kcal/mol)
1,H14-N1-C2-C3 -52°; C6-C7-S8-H25 175°; C6 on C7 equatorial; S8 on C7 axial; C2 on C13 axial,0.00
2,H14-N1-C2-C3 -166°; C6-C7-S8-H25 -78°,1.65
3,H14-N1-C2-C3 179°; C6-C7-S8-H25 57°,2.30
4,H14-N1-C2-C3 -163°; C6-C7-S8-H25 59°,2.75
5,H14-N1-C2-C3 179°; C6-C7-S8-H25 -72°,3.24

**N[C@@H]1CCCC[C@]2(S)CCCC[C@@H]12**

conformer,shape,energy above the lowest (kcal/mol)
1,H14-N1-C2-C3 -175°; C6-C7-S8-H25 -168°; C6 on C7 equatorial; S8 on C7 axial; C2 on C13 equatorial,0.00
2,H14-N1-C2-C3 -175°; C6-C7-S8-H25 -37°; C6 on C7 equatorial; S8 on C7 axial; C2 on C13 equatorial,0.29
3,H14-N1-C2-C3 58°; C6-C7-S8-H25 -56°; C6 on C7 equatorial; S8 on C7 axial; C2 on C13 equatorial,0.63
4,H14-N1-C2-C3 -173°; C6-C7-S8-H25 -164°; C6 on C7 equatorial; S8 on C7 axial; C2 on C13 equatorial,1.00
5,H14-N1-C2-C3 -64°; C6-C7-S8-H25 -173°; C6 on C7 equatorial; S8 on C7 axial; C2 on C13 equatorial,1.40